A distorted molecule: computed positions (Å) and forces (eV/Å, ±0.009); atoms in the order of the SMILES, hydrogens last

**C=CCOC(=N)CCO**

Energy above the relaxed shape: 2.808 eV

atom x y z Fx Fy Fz
C1 -3.533 0.949 1.392 -6.177 5.518 0.826
C2 -2.769 0.038 0.977 5.797 -0.943 1.084
C3 -1.252 0.196 1.219 0.285 2.002 -2.814
O4 -0.689 -0.089 -0.161 1.901 0.534 1.136
C5 0.786 -0.015 -0.266 -3.524 -1.852 5.567
N6 1.489 0.237 0.797 1.151 -0.683 -4.078
C7 1.195 -0.734 -1.463 0.272 7.044 -1.774
C8 2.615 -0.315 -1.717 1.716 -9.087 -2.489
O9 3.539 -1.097 -0.802 -1.218 1.255 -1.703
H10 -4.672 0.805 1.182 1.976 0.280 0.794
H11 -3.317 2.046 1.771 0.102 -2.607 -0.836
H12 -3.080 -0.926 0.775 -0.685 -1.635 -0.950
H13 -0.905 1.308 1.453 -1.123 -2.278 -0.137
H14 -0.864 -0.497 1.951 0.233 -0.261 0.067
H15 1.035 0.567 1.591 -1.212 0.698 1.211
H16 0.570 -0.108 -2.210 0.830 -1.043 0.387
H17 0.875 -1.672 -1.614 -0.636 -3.478 0.169
H18 2.795 0.641 -1.636 0.749 4.931 0.338
H19 2.906 -0.766 -2.803 -0.432 1.484 2.448
H20 3.250 -0.777 0.048 -0.003 0.122 0.756